Calculated forces (±0.2 kcal/mol/Å), one bond to hydrogen stretched or pressed. Atoms in the order of the SMILES, hydrogens last

| molecule | bond | relaxed length (Å) | length (Å) | force on H, away from its neighbour (kcal/mol/Å) | energy above the relaxed shape (kcal/mol) |
| --- | --- | --- | --- | --- | --- |
| CS(=O)(=O)/C(O)=C\C(=O)CCC(=O)O | O14–H24 | 0.966 | 0.888 | 117.5 | 4.2 |
| N#Cc1ccc(CC[N+](=O)[O-])cc1 | C4–H14 | 1.079 | 0.993 | 91.4 | 3.6 |
| CN(C)/C(C[C@@H]1CO1)=N\O | O10–H22 | 0.958 | 0.882 | 119.9 | 4.2 |